## Calculated proton affinities (isolated molecules, 298.15 K, machine-learned potential, ±0.6 kcal/mol)

### O=CN1CCN(c2ccccc2)CC1

ion formed: atom; proton affinity (kcal/mol)
O=CN1CC[NH+](c2ccccc2)CC1: N; 221.3
[OH+]=CN1CCN(c2ccccc2)CC1: O; 213.2

### CSc1c[nH]c(NC(C)=O)n1

CSc1c[nH]c(NC(C)=O)[nH+]1: N; 227.4
CSc1c[nH]c(NC(C)=[OH+])n1: O; 216.0
C[SH+]c1c[nH]c(NC(C)=O)n1: S; 208.5